Reaction enthalpies from bond strengths (calculated, isolated molecules, 298.15 K, bond dissociation enthalpies in kcal/mol, machine-learned potential, ±0.5 kcal/mol):

C=CCNC=CO + water (O) → hydrogen peroxide (OO) + C=CCNC=C; broken O-C in C=CCNC=CO 107.2, O-H in water (O) 118.6; formed O-O in hydrogen peroxide (OO) 50.1, C-H in C=CCNC=C 112.7; ΔH 225.8 - 162.8 = 63.0 kcal/mol

FC(F)(F)c1cc(C2CC2)no1 + chloromethane (CCl) → methane (C) + FC(F)(F)c1onc(C2CC2)c1Cl; broken H-C in FC(F)(F)c1cc(C2CC2)no1 121.6, C-Cl in chloromethane (CCl) 83.6; formed H-C in methane (C) 104.7, C-Cl in FC(F)(F)c1onc(C2CC2)c1Cl 99.7; ΔH 205.2 - 204.4 = 0.8 kcal/mol